Bonds broken and formed, computed (isolated molecules, 298.15 K, bond dissociation enthalpies in kcal/mol, ±0.5 kcal/mol)

CC(=O)NCC#CCN(C)C + ammonia, N → CN(C)CN + C#CCNC(C)=O: ΔH 9.7 kcal/mol
  broken: C-C in CC(=O)NCC#CCN(C)C 116.5, N-H in ammonia, N 107.2
  formed: C-N in CN(C)CN 80.3, C-H in C#CCNC(C)=O 133.7

CC(=O)NCC#CCNC(C)=O + hydrogen chloride, Cl → CC(=O)NCC#CCCl + acetamide, CC(N)=O: ΔH 3.8 kcal/mol
  broken: C-N in CC(=O)NCC#CCNC(C)=O 82.4, Cl-H in hydrogen chloride, Cl 103.0
  formed: C-Cl in CC(=O)NCC#CCCl 70.0, N-H in acetamide, CC(N)=O 111.6

CC(=O)NCC#CCS + hydrogen sulfide, S → CC(=O)NCS + C#CCS: ΔH 5.0 kcal/mol
  broken: C-C in CC(=O)NCC#CCS 116.6, S-H in hydrogen sulfide, S 90.9
  formed: C-S in CC(=O)NCS 69.1, C-H in C#CCS 133.4